Conformers, calculated (gas phase, atoms numbered as in the SMILES, hydrogens last, ±0.004 eV):

**COc1ccc([P@@H]COC(C)=O)cc1**

conformer  shape                                                                                        relative energy (eV)
1          C1-O2-C3-C4 179°; C5-C6-P7-C8 -81°; C6-P7-C8-O9 46°; P7-C8-O9-C10 -102°; C8-O9-C10-C11 175°  0.000
2          C1-O2-C3-C4 -178°; C5-C6-P7-C8 99°; C6-P7-C8-O9 48°; P7-C8-O9-C10 -101°; C8-O9-C10-C11 176°  0.014
3          C1-O2-C3-C4 0°; C5-C6-P7-C8 -87°; C6-P7-C8-O9 37°; P7-C8-O9-C10 79°; C8-O9-C10-C11 -176°     0.035
4          C1-O2-C3-C4 179°; C5-C6-P7-C8 94°; C6-P7-C8-O9 41°; P7-C8-O9-C10 81°; C8-O9-C10-C11 -177°    0.036
5          C1-O2-C3-C4 -1°; C5-C6-P7-C8 105°; C6-P7-C8-O9 52°; P7-C8-O9-C10 -165°; C8-O9-C10-C11 177°   0.045

**COc1ccc([P@@H]COC(F)(F)F)cc1**

conformer  shape                                                                                       relative energy (eV)
1          C1-O2-C3-C4 180°; C5-C6-P7-C8 -71°; C6-P7-C8-O9 54°; P7-C8-O9-C10 -169°; C8-O9-C10-F11 62°  0.000
2          C1-O2-C3-C4 2°; C5-C6-P7-C8 -73°; C6-P7-C8-O9 54°; P7-C8-O9-C10 -169°; C8-O9-C10-F11 -179°  0.001
3          C1-O2-C3-C4 180°; C5-C6-P7-C8 106°; C6-P7-C8-O9 49°; P7-C8-O9-C10 106°; C8-O9-C10-F11 -57°  0.048
4          C1-O2-C3-C4 0°; C5-C6-P7-C8 107°; C6-P7-C8-O9 50°; P7-C8-O9-C10 107°; C8-O9-C10-F11 -58°    0.048
5          C1-O2-C3-C4 -1°; C5-C6-P7-C8 -76°; C6-P7-C8-O9 176°; P7-C8-O9-C10 173°; C8-O9-C10-F11 59°   0.074